**Conformers of COC(=O)c1cccc2ccc(C3CC3)cc12 (computed, gas phase, atoms numbered as in the SMILES, hydrogens last, ±0.1 kcal/mol)**

conformer	shape	relative energy (kcal/mol)
1	C1-O2-C3-O4 -1°; O2-C3-C5-C6 -20°; C11-C12-C13-C14 146°	0.00
2	C1-O2-C3-O4 2°; O2-C3-C5-C6 23°; C11-C12-C13-C14 -37°	0.01
3	C1-O2-C3-O4 0°; O2-C3-C5-C6 150°; C11-C12-C13-C14 -33°	1.28
4	C1-O2-C3-O4 0°; O2-C3-C5-C6 152°; C11-C12-C13-C14 -145°	1.39